## Enthalpies of isomers, computed (gas phase, 298.15 K)

### C4H8O2 (±1.2 kJ/mol)

isomer: relative enthalpy (kJ/mol)
- CC(=O)[C@@H](C)O: 0
- CC(=O)CCO: 11
- CCC(=O)CO: 14
- C1COCOC1: 70
- CC[C@@H]1O[C@H]1O: 105
- CO[C@@H]1O[C@H]1C: 147
- C/C=C/COO: 322
- OOCC1CC1: 356

### C7H17NO3Si (±2 kJ/mol)

- C[Si](C)(C)[C@@H](NCCO)C(=O)O: 0
- COCN[C@@H](C(=O)O)[Si](C)(C)C: 34

### C8H14F2N2 (±0.9 kJ/mol)

- C=C[C@@H](N/C=C\C(F)F)N(C)C: 0
- C=C[C@@H](N/C=C/C(F)F)N(C)C: 0

### C7H13NO3 (±0.9 kJ/mol)

- NC(=O)[C@@H](O)[C@H](O)CC1CC1: 0
- NC(=O)[C@@H](O)[C@@H](O)CC1CC1: 0

### C9H14N2 (±0.9 kJ/mol)

- C=C[C@@H](C#CC)N/C=C\CN: 0
- C=C[C@@H](C#CC)N/C=C/CN: 3

### C6H15NO2 (±0.8 kJ/mol)

- C[C@@H](O)[C@@H](O)CN(C)C: 0
- C[C@@H](O)[C@H](O)CN(C)C: 0

### C12H13N5O3 (±1.3 kJ/mol)

- O=C(Nc1ccccc1CCO)/C(=N/O)c1nnc[nH]1: 0
- O=C(Nc1ccccc1CCO)/C(=N\O)c1nnc[nH]1: 29

### C7H14N2O3 (±0.9 kJ/mol)

- CO/C(C[N+](=O)[O-])=N/CC(C)C: 0
- CO/C(C[N+](=O)[O-])=N\CC(C)C: 15